Conformers, calculated (gas phase, atoms numbered as in the SMILES, hydrogens last, from a machine-learned potential, ±0.4 kJ/mol)

OCC[C@@H]1CCC[C@@H]2OCCC[C@H]12

conformer	shape	relative energy (kJ/mol)
1	H14-O1-C2-C3 -177°; O1-C2-C3-C4 -55°; C2-C3-C4-C5 -51°; C3 on C4 axial; O9 on C8 axial; C12 on C13 equatorial; C7 on C8 equatorial; C4 on C13 axial	0.00
2	H14-O1-C2-C3 58°; O1-C2-C3-C4 -172°; C2-C3-C4-C5 -53°; C3 on C4 axial; O9 on C8 axial; C12 on C13 equatorial; C7 on C8 equatorial; C4 on C13 axial	2.66
3	H14-O1-C2-C3 178°; O1-C2-C3-C4 84°; C2-C3-C4-C5 -55°; C3 on C4 axial; O9 on C8 axial; C12 on C13 equatorial; C7 on C8 equatorial; C4 on C13 axial	5.47
4	H14-O1-C2-C3 59°; O1-C2-C3-C4 170°; C2-C3-C4-C5 54°; C3 on C4 axial; O9 on C8 axial; C12 on C13 equatorial; C7 on C8 equatorial; C4 on C13 axial	12.17
5	H14-O1-C2-C3 177°; O1-C2-C3-C4 174°; C2-C3-C4-C5 -176°	12.68

OCC[C@@H]1CCC[C@H]2OCCC[C@@H]12

conformer	shape	relative energy (kJ/mol)
1	H14-O1-C2-C3 59°; O1-C2-C3-C4 -175°; C2-C3-C4-C5 -56°; C3 on C4 equatorial; O9 on C8 axial; C12 on C13 equatorial; C7 on C8 equatorial; C4 on C13 axial	0.00
2	H14-O1-C2-C3 62°; O1-C2-C3-C4 61°; C2-C3-C4-C5 -136°; C3 on C4 equatorial; O9 on C8 axial; C12 on C13 equatorial; C7 on C8 equatorial; C4 on C13 axial	2.58
3	H14-O1-C2-C3 -62°; O1-C2-C3-C4 67°; C2-C3-C4-C5 -136°; C3 on C4 equatorial; O9 on C8 axial; C12 on C13 equatorial; C7 on C8 equatorial; C4 on C13 axial	3.29
4	H14-O1-C2-C3 177°; O1-C2-C3-C4 83°; C2-C3-C4-C5 -55°; C3 on C4 equatorial; O9 on C8 axial; C12 on C13 equatorial; C7 on C8 equatorial; C4 on C13 axial	3.92
5	H14-O1-C2-C3 67°; O1-C2-C3-C4 -68°; C2-C3-C4-C5 79°; C3 on C4 equatorial; O9 on C8 axial; C12 on C13 equatorial; C7 on C8 equatorial; C4 on C13 axial	6.00

OCC[C@@H]1CCCC[C@@H](/C=C\c2ccccc2)C1

conformer	shape	relative energy (kJ/mol)
1	H19-O1-C2-C3 -70°; O1-C2-C3-C4 57°; C2-C3-C4-C5 -169°; C8-C9-C10-C11 -159°; C10-C11-C12-C13 -127°	0.00
2	H19-O1-C2-C3 -157°; O1-C2-C3-C4 64°; C2-C3-C4-C5 -166°; C8-C9-C10-C11 -172°; C10-C11-C12-C13 26°	4.68
3	H19-O1-C2-C3 63°; O1-C2-C3-C4 -178°; C2-C3-C4-C5 -162°; C8-C9-C10-C11 -109°; C10-C11-C12-C13 -142°	5.72
4	H19-O1-C2-C3 58°; O1-C2-C3-C4 173°; C2-C3-C4-C5 61°; C8-C9-C10-C11 -110°; C10-C11-C12-C13 -139°	8.49
5	H19-O1-C2-C3 65°; O1-C2-C3-C4 -179°; C2-C3-C4-C5 -159°; C8-C9-C10-C11 -160°; C10-C11-C12-C13 -134°	10.54